**Conformers of CC(C)[C@H]1c2nonc2C[C@@H]2CCC[C@@H]21, calculated (gas phase, atoms numbered as in the SMILES, hydrogens last, ±0.4 kJ/mol)**

{"conformer": "1", "shape": "C1-C2-C4-C5 77°", "energy_above_the_lowest_kj_per_mol": 0.0}
{"conformer": "2", "shape": "C1-C2-C4-C5 -59°", "energy_above_the_lowest_kj_per_mol": 2.2}
{"conformer": "3", "shape": "C1-C2-C4-C5 -60°", "energy_above_the_lowest_kj_per_mol": 3.3}
{"conformer": "4", "shape": "C1-C2-C4-C5 65°", "energy_above_the_lowest_kj_per_mol": 4.7}
{"conformer": "5", "shape": "C1-C2-C4-C5 -67°", "energy_above_the_lowest_kj_per_mol": 6.7}